Conformers, computed (isolated molecules, atoms numbered as in the SMILES, hydrogens last, from a machine-learned potential, ±0.4 kJ/mol)

C1C[C@@H]2CNCCN[C@H]2NCN1

conformer: shape, energy above the lowest (kJ/mol)
1: differs in other angles, 0.0
2: differs in other angles, 1.3
3: differs in other angles, 12.0
4: differs in other angles, 13.5
5: differs in other angles, 16.3

C1C[C@@H]2CNCN[C@@H]2C1

1: C2 on C3 axial; C9 on C8 equatorial, 0.0
2: C2 on C3 axial; C9 on C8 equatorial, 2.9
3: C2 on C3 equatorial; C9 on C8 axial, 7.3
4: differs in other angles, 27.4

C1C[C@@H]2CNCN[C@H]2C1

1: C2 on C3 equatorial; C9 on C8 equatorial, 0.0
2: C2 on C3 equatorial; C9 on C8 equatorial, 2.0
3: C2 on C3 equatorial; C9 on C8 equatorial, 11.3
4: differs in other angles, 23.3
5: differs in other angles, 29.9

C1C[C@@H]2CNCN[C@H]2CCN1

1: C2 on C3 equatorial; C9 on C8 equatorial, 0.0
2: C2 on C3 equatorial; C9 on C8 equatorial, 10.3
3: C2 on C3 equatorial; C9 on C8 equatorial, 13.9
4: C2 on C3 equatorial; C9 on C8 equatorial, 15.4
5: differs in other angles, 21.5